Conformers of CC[C@@H](N)C(=O)OC[N+](=O)[O-] (computed, isolated molecules, atoms numbered as in the SMILES, hydrogens last, machine-learned potential, ±0.1 kcal/mol)

{"conformer": "1", "shape": "C1-C2-C3-N4 65°; C2-C3-N4-H18 68°; C2-C3-C5-O6 -103°; C3-C5-O7-C8 -173°; C5-O7-C8-N9 79°", "energy_above_the_lowest_kcal_per_mol": 0.00}
{"conformer": "2", "shape": "C1-C2-C3-N4 65°; C2-C3-N4-H18 71°; C2-C3-C5-O6 -105°; C3-C5-O7-C8 176°; C5-O7-C8-N9 -80°", "energy_above_the_lowest_kcal_per_mol": 0.30}
{"conformer": "3", "shape": "C1-C2-C3-N4 175°; C2-C3-N4-H18 61°; C2-C3-C5-O6 -38°; C3-C5-O7-C8 169°; C5-O7-C8-N9 -79°", "energy_above_the_lowest_kcal_per_mol": 0.51}
{"conformer": "4", "shape": "C1-C2-C3-N4 179°; C2-C3-N4-H18 66°; C2-C3-C5-O6 -74°; C3-C5-O7-C8 176°; C5-O7-C8-N9 -78°", "energy_above_the_lowest_kcal_per_mol": 0.72}
{"conformer": "5", "shape": "C1-C2-C3-N4 65°; C2-C3-N4-H18 70°; C2-C3-C5-O6 -93°; C3-C5-O7-C8 -172°; C5-O7-C8-N9 79°", "energy_above_the_lowest_kcal_per_mol": 1.01}